## Computed geometry (gas phase, Å, at the energy minimum)

20
C8H10N2
H -1.9574 0.3568 2.5274
H -0.8959 1.9087 0.8985
H 0.3071 -0.3780 1.8137
H -2.2391 1.4835 -0.1848
C -1.4488 1.0853 0.4465
C -1.8199 0.0211 1.5035
C 1.5761 1.3372 0.2124
H 0.6579 1.1338 -1.6366
C 1.7377 -0.6724 -1.1597
C -0.5031 -0.7140 1.1653
N 2.1539 1.9614 0.9959
C 1.0962 -1.4810 -2.1950
N 0.5638 -2.1004 -3.0128
H -0.5146 -1.8008 1.1314
H -2.6878 -0.5586 1.1954
C -0.4897 0.0504 -0.1774
H 1.9283 -1.3005 -0.2896
H 2.6980 -0.3204 -1.5325
C 0.8431 0.5149 -0.7560
H -1.0057 -0.5270 -0.9456
SMILES: N#CC[C@H](C#N)C1CCC1

18
C5H12Si
C 0.6017 -0.9139 1.3405
H 1.5687 -0.7229 0.8716
H 0.4814 -0.1607 2.1224
H -0.1199 0.0960 -2.2666
H -1.3008 2.8513 -3.2762
H 0.7269 -3.0689 1.1922
H -1.4666 -0.9164 0.7764
H -0.3641 -2.5011 2.4523
H 1.0375 2.9941 -2.8396
H 1.3794 -2.4207 2.6946
H -0.3868 -1.4761 -0.4946
H -0.6603 1.4552 0.4069
C -0.4963 0.6408 -0.2957
C -0.2849 0.9291 -1.5869
H -0.5333 3.5890 -1.1160
Si -0.2694 2.6623 -2.2353
C -0.5000 -0.7326 0.2972
C 0.5870 -2.3046 1.9568
SMILES: CCC/C=C/[SiH3]

18
C5H12Si
H -3.1788 -1.4175 -0.8222
H -0.7676 -0.9615 -1.2925
H -2.2304 -1.6132 0.6500
H -3.1875 -0.1547 0.4073
H 2.3801 -0.1193 2.2233
H 4.0920 -0.4605 0.5827
Si 2.6335 -0.3773 0.7902
C -0.4831 0.5126 0.2416
H 2.6394 1.5937 -0.8404
H -0.0980 -0.2024 0.9734
H 2.0339 -1.6862 0.4560
C -1.3700 -0.2196 -0.7649
C -2.5606 -0.8907 -0.0970
C 1.9430 0.9765 -0.2820
C 0.6378 1.2475 -0.4217
H 0.3335 2.0549 -1.0833
H -1.0989 1.2266 0.7973
H -1.7182 0.4910 -1.5180
SMILES: CCC/C=C\[SiH3]

32
C12H13FN4O2
H 1.6008 1.5800 3.1493
C -3.2206 0.1845 -2.9953
C -1.0140 1.1694 -0.3919
H 2.1615 0.4847 -0.5419
H 3.7638 0.9655 0.0223
H 0.1226 -1.0695 0.7893
H 2.0149 2.9373 -0.4926
C 1.2455 1.0915 2.2426
H 3.2635 0.3352 2.2431
H 1.8737 -1.6264 2.4308
N -2.4372 0.9544 -2.2870
N -2.1074 -0.8680 -0.7849
H 0.3913 0.4749 2.5209
H 0.5028 3.0898 1.7017
N -3.1270 -2.9878 -1.1156
H -4.1719 -1.7536 -3.2983
O -2.4706 -3.4040 -0.1845
H 0.8447 -2.4536 0.3767
O -3.9632 -3.6156 -1.7498
H 2.9692 -1.7191 1.0587
C -3.5243 -1.1392 -2.6980
C 0.8543 2.1789 1.2170
N 1.0028 -1.4600 0.4754
C -2.9022 -1.5793 -1.5504
F -3.7541 0.7244 -4.0756
C -0.1906 1.6815 0.3287
H 2.8362 2.9900 1.0723
C -1.8994 0.3915 -1.1921
C 2.3908 0.2710 1.5903
C 2.0767 -1.2146 1.4340
C 2.1654 2.4018 0.4428
C 2.7018 0.9845 0.2621
SMILES: NC[C@H]1CC[C@@H](C#Cc2nc(F)cc([N+](=O)[O-])n2)C1

23
C8H14O
C -2.4734 2.5132 0.7941
C 1.9001 0.4330 0.3087
H 2.3321 -2.7099 -1.0798
C 2.5629 -1.8678 -0.4272
H -1.7350 -0.1785 1.3985
H 1.1877 1.2496 0.1981
H 2.5736 -2.2331 0.6016
H 0.0924 -1.5924 0.7758
C 0.1341 -1.2747 -0.2698
H 1.5491 -0.4147 -1.6230
H -1.5406 2.9796 0.4258
H 1.9001 0.1305 1.3582
H -0.0452 -2.1634 -0.8820
O -3.0947 3.0130 1.6988
C -0.9426 -0.2720 -0.5346
H 2.8935 0.8120 0.0696
H -2.9057 1.4138 -0.9677
C -2.8505 1.2239 0.1065
C 1.5406 -0.7498 -0.5805
H 3.5665 -1.5175 -0.6665
C -1.8005 0.1859 0.3779
H -3.8298 0.9157 0.4703
H -1.0148 0.1036 -1.5527
SMILES: CC(C)C/C=C/CC=O

23
C8H14O
H -1.1775 -2.0731 0.2630
H -0.5695 -0.5705 3.5495
H -1.4176 -0.3818 -0.1213
H 0.8166 -1.4219 1.6533
C 0.3430 -1.2757 -0.9777
H -1.8612 -0.1739 2.4176
C 0.7808 2.0609 -2.2090
H 0.9643 -2.1634 -0.9205
H 0.2848 3.0245 -2.4275
H -0.6143 0.8622 -3.2200
C 0.5658 0.6852 1.3917
C -1.0161 -0.8428 2.5935
H 1.2862 0.7912 0.5817
H 1.0626 0.9497 2.3246
C -0.6546 -1.1229 0.1280
H -0.2385 1.4078 1.2301
C -0.1297 0.8596 -2.2368
H 1.3699 -0.6725 -2.6828
C 0.5782 -0.4314 -1.9846
H -1.4032 -1.8585 2.6757
O 1.9628 2.0229 -1.9736
H -0.9276 1.0494 -1.5158
C -0.0052 -0.7250 1.4608
SMILES: CC(C)C/C=C\CC=O